## Conformers, computed (isolated molecules, atoms numbered as in the SMILES, hydrogens last, ±0.4 kJ/mol)

### Fc1ccc(-c2cccc(C[SiH3])c2)cc1

{"conformer": "1", "shape": "C4-C5-C6-C7 -40°; C9-C10-C11-Si12 -98°", "relative_energy_kj_per_mol": 0.0}
{"conformer": "2", "shape": "C4-C5-C6-C7 -38°; C9-C10-C11-Si12 87°", "relative_energy_kj_per_mol": 0.2}
{"conformer": "3", "shape": "C4-C5-C6-C7 40°; C9-C10-C11-Si12 -83°", "relative_energy_kj_per_mol": 0.2}

### Fc1ccc(Cc2cccc(Cl)c2)cc1

{"conformer": "1", "shape": "C4-C5-C6-C7 -70°; C5-C6-C7-C8 -70°", "relative_energy_kj_per_mol": 0.0}
{"conformer": "2", "shape": "C4-C5-C6-C7 -108°; C5-C6-C7-C8 -108°", "relative_energy_kj_per_mol": 0.1}